Geometry (computed, gas phase, Å, at the energy minimum)

16
C5H4F3NO3
O -0.1746 -2.4958 0.7264
F 2.0472 1.8142 0.0814
C 2.2055 0.6973 0.8052
H -0.8546 1.5507 0.2798
F 3.0562 -0.0755 0.1290
N -1.8394 -1.2138 -0.2235
C -2.0386 0.0772 -0.6952
C -0.5580 -1.4821 0.2142
C 0.2812 -0.2430 -0.1165
F 2.7473 1.0161 1.9600
H -0.4766 1.3588 -1.4320
C -0.7302 0.8242 -0.5218
H 0.9533 -0.5114 -0.9318
H -2.5811 -1.8945 -0.1804
O -3.0725 0.4952 -1.1402
O 1.0349 0.0824 1.0454

Structure: O=C1C[C@@H](OC(F)(F)F)C(=O)N1